Geometry and vibrations (computed, isolated molecules, Å, at the energy minimum)

NNc1cnc(C(F)(F)OCc2ccccc2)[nH]1, C11H12F2N4O

30
C11H12F2N4O
N -1.629 -3.011 -0.834
N -1.856 -2.140 0.267
C -0.665 -1.678 0.829
C -0.334 -1.256 2.092
N 0.962 -0.785 2.101
C 1.393 -0.939 0.878
C 2.730 -0.526 0.345
F 3.594 -0.399 1.371
F 3.210 -1.495 -0.467
O 2.737 0.607 -0.416
C 2.034 1.725 0.158
C 0.596 1.755 -0.280
C 0.286 1.698 -1.640
C -1.037 1.711 -2.059
C -2.064 1.789 -1.121
C -1.761 1.854 0.232
C -0.433 1.833 0.651
N 0.440 -1.474 0.061
H -1.560 -3.976 -0.531
H -2.414 -2.923 -1.462
H -2.460 -2.532 0.976
H -0.945 -1.254 2.978
H 2.113 1.700 1.245
H 2.572 2.596 -0.210
H 1.087 1.628 -2.364
H -1.269 1.663 -3.114
H -3.095 1.796 -1.447
H -2.555 1.905 0.964
H -0.196 1.851 1.707
H 0.516 -1.723 -0.910

Vibrational wavenumbers, cm⁻¹: 22, 32, 38, 62, 82, 93, 131, 168, 195, 224, 266, 302, 332, 339, 389, 410, 417, 445, 485, 506, 553, 572, 604, 607, 627, 653, 690, 706, 719, 744, 765, 782, 793, 827, 859, 927, 964, 982, 988, 1004, 1010, 1019, 1040, 1048, 1056, 1105, 1112, 1135, 1156, 1173, 1174, 1192, 1199, 1239, 1269, 1296, 1314, 1323, 1339, 1362, 1408, 1420, 1474, 1489, 1507, 1528, 1534, 1563, 1635, 1636, 1656, 1687, 3069, 3126, 3175, 3181, 3188, 3196, 3206, 3260, 3469, 3536, 3596, 3657
Zero-point energy: 145.9 kcal/mol
Entropy at 298.15 K (vibrations below 60 cm^-1 counted as 60): 531.5 J/(mol K)
Rotational constants (GHz): 0.528, 0.424, 0.308

NNc1cnc([C@@H](F)Cc2nncn2C(F)(F)F)cn1, C9H9F4N7

29
C9H9F4N7
N 4.347 -2.747 0.013
N 3.947 -1.421 0.262
C 2.643 -1.140 0.589
C 2.178 0.195 0.558
N 0.949 0.507 0.908
C 0.149 -0.502 1.304
C -1.241 -0.156 1.742
F -1.208 0.284 3.067
C -1.857 0.967 0.928
C -2.056 0.541 -0.483
N -2.146 -0.689 -0.901
N -2.328 -0.668 -2.277
C -2.341 0.574 -2.646
N -2.179 1.397 -1.556
C -2.081 2.811 -1.551
F -2.911 3.338 -0.658
F -2.391 3.278 -2.751
F -0.855 3.215 -1.246
C 0.605 -1.804 1.311
N 1.852 -2.140 0.954
H 4.511 -3.184 0.912
H 3.560 -3.245 -0.391
H 4.405 -0.760 -0.341
H 2.829 0.998 0.235
H -1.867 -1.047 1.715
H -1.191 1.827 0.975
H -2.811 1.245 1.376
H -2.463 0.942 -3.647
H -0.050 -2.615 1.600

Vibrational wavenumbers, cm⁻¹: 12, 18, 26, 36, 82, 94, 115, 139, 153, 169, 190, 213, 235, 284, 302, 308, 394, 416, 423, 431, 452, 469, 504, 540, 583, 591, 629, 651, 665, 669, 697, 755, 786, 798, 815, 841, 882, 911, 953, 967, 984, 996, 1029, 1039, 1048, 1085, 1103, 1175, 1205, 1214, 1231, 1236, 1246, 1269, 1287, 1321, 1327, 1337, 1356, 1372, 1393, 1399, 1427, 1450, 1484, 1499, 1535, 1540, 1577, 1596, 1641, 1711, 3069, 3103, 3127, 3158, 3185, 3292, 3466, 3548, 3629
Zero-point energy: 128.5 kcal/mol
Entropy at 298.15 K (vibrations below 60 cm^-1 counted as 60): 566.9 J/(mol K)
Rotational constants (GHz): 0.564, 0.189, 0.177

NNc1cnc([C@@H](O)B(O)O)cn1, C5H9BN4O3

22
C5H9BN4O3
N -2.232 0.923 -3.459
N -1.191 0.030 -3.139
C -0.650 0.151 -1.870
C -1.360 0.690 -0.792
N -0.818 0.729 0.423
C 0.411 0.240 0.585
C 0.988 0.324 1.982
O 0.028 0.875 2.879
B 1.438 -1.089 2.560
O 2.427 -1.788 1.940
O 0.827 -1.566 3.668
C 1.106 -0.288 -0.500
N 0.586 -0.326 -1.724
H -1.874 1.737 -3.945
H -2.888 0.448 -4.060
H -0.476 -0.110 -3.838
H -2.353 1.087 -0.923
H 1.859 0.989 1.938
H -0.712 1.162 2.322
H 2.610 -2.619 2.383
H 0.171 -0.914 3.948
H 2.105 -0.686 -0.377

Vibrational wavenumbers, cm⁻¹: 36, 52, 80, 105, 156, 174, 244, 271, 303, 342, 352, 407, 425, 482, 518, 530, 542, 586, 591, 623, 659, 703, 730, 768, 830, 850, 894, 921, 951, 960, 1022, 1043, 1070, 1098, 1155, 1193, 1227, 1260, 1292, 1306, 1317, 1329, 1376, 1414, 1442, 1466, 1476, 1537, 1594, 1638, 1696, 2988, 3195, 3226, 3481, 3547, 3596, 3653, 3758, 3856
Zero-point energy: 106.3 kcal/mol
Entropy at 298.15 K (vibrations below 60 cm^-1 counted as 60): 458.5 J/(mol K)
Rotational constants (GHz): 1.982, 0.399, 0.352

NNc1cnc(NN)cn1, C4H8N6

18
C4H8N6
N -1.626 1.137 -3.054
N -1.791 1.234 -1.653
C -0.876 0.581 -0.829
C -1.156 0.378 0.525
N -0.285 -0.196 1.349
C 0.879 -0.581 0.828
N 1.794 -1.230 1.654
N 1.623 -1.136 3.054
C 1.158 -0.379 -0.526
N 0.287 0.195 -1.350
H -1.133 0.274 -3.263
H -0.998 1.881 -3.329
H -2.750 1.065 -1.400
H -2.101 0.694 0.951
H 2.753 -1.056 1.405
H 1.001 -1.886 3.327
H 1.121 -0.278 3.262
H 2.102 -0.697 -0.951

Vibrational wavenumbers, cm⁻¹: 69, 108, 115, 186, 210, 232, 260, 390, 410, 425, 457, 565, 579, 588, 652, 737, 785, 847, 896, 900, 921, 982, 992, 1041, 1167, 1194, 1228, 1308, 1325, 1347, 1350, 1370, 1377, 1473, 1516, 1528, 1597, 1646, 1709, 1710, 3167, 3169, 3462, 3463, 3549, 3551, 3599, 3600
Zero-point energy: 91.1 kcal/mol
Entropy at 298.15 K (vibrations below 60 cm^-1 counted as 60): 400.5 J/(mol K)
Rotational constants (GHz): 4.716, 0.717, 0.628

NNc1cnc2c(/N=N/C3CCC3)nc([N+](=O)[O-])cc2c1, C12H13N7O2

34
C12H13N7O2
N -2.694 4.156 -3.474
N -2.509 2.766 -3.457
C -1.652 2.176 -2.553
C -1.775 0.765 -2.346
N -1.018 0.063 -1.551
C -0.035 0.724 -0.879
C 0.801 0.006 0.016
N 0.651 -1.411 0.099
N 0.418 -1.795 1.258
C 0.361 -3.239 1.372
C -0.785 -3.792 2.240
C 0.226 -4.781 2.862
C 1.353 -3.835 2.393
N 1.761 0.556 0.717
C 1.937 1.871 0.558
N 3.037 2.455 1.368
O 3.680 1.712 2.079
O 3.213 3.663 1.257
C 1.217 2.700 -0.254
C 0.176 2.112 -1.009
C -0.665 2.848 -1.873
H -2.706 4.522 -2.527
H -1.923 4.582 -3.970
H -3.369 2.273 -3.626
H -2.552 0.229 -2.883
H 0.427 -3.709 0.390
H -1.657 -4.187 1.726
H -1.093 -3.036 2.961
H 0.245 -5.725 2.321
H 0.147 -4.981 3.927
H 1.590 -3.091 3.151
H 2.272 -4.262 2.000
H 1.439 3.754 -0.305
H -0.515 3.912 -1.990

Vibrational wavenumbers, cm⁻¹: 15, 24, 43, 57, 75, 82, 88, 130, 136, 161, 202, 235, 255, 276, 302, 328, 330, 352, 406, 429, 436, 477, 488, 510, 561, 571, 583, 622, 630, 654, 672, 709, 762, 772, 777, 788, 814, 835, 864, 867, 913, 919, 922, 937, 939, 954, 965, 986, 1018, 1050, 1071, 1107, 1137, 1162, 1192, 1195, 1208, 1256, 1263, 1263, 1272, 1278, 1287, 1292, 1330, 1361, 1369, 1384, 1386, 1414, 1456, 1475, 1480, 1492, 1493, 1516, 1543, 1584, 1606, 1612, 1651, 1664, 1695, 3071, 3073, 3076, 3078, 3128, 3138, 3139, 3147, 3199, 3233, 3454, 3563, 3616
Zero-point energy: 163.4 kcal/mol
Entropy at 298.15 K (vibrations below 60 cm^-1 counted as 60): 583.0 J/(mol K)
Rotational constants (GHz): 0.371, 0.186, 0.127

NNc1cnc[nH]1, C3H6N4

13
C3H6N4
N 0.367 1.729 1.199
N 0.469 0.309 1.321
C 0.110 -0.336 0.132
C 0.624 -1.413 -0.538
N -0.191 -1.733 -1.608
C -1.159 -0.855 -1.582
N -1.031 0.012 -0.534
H 0.254 2.104 2.129
H 1.211 2.121 0.793
H 1.389 0.004 1.609
H 1.511 -1.977 -0.310
H -1.965 -0.783 -2.291
H -1.590 0.817 -0.320

Vibrational wavenumbers, cm⁻¹: 66, 188, 309, 350, 476, 538, 648, 674, 712, 795, 807, 809, 930, 990, 1019, 1094, 1123, 1129, 1270, 1285, 1321, 1396, 1425, 1495, 1549, 1632, 1682, 3258, 3265, 3455, 3522, 3590, 3674
Zero-point energy: 66.4 kcal/mol
Entropy at 298.15 K (vibrations below 60 cm^-1 counted as 60): 331.4 J/(mol K)
Rotational constants (GHz): 7.612, 2.030, 1.671